# Tautomers (calculated, isolated molecules, 298.15 K, ±0.3 to 0.8 kcal/mol)

tautomer A: tautomer B; ΔH (A to B) (kcal/mol); ΔG (A to B) (kcal/mol)
CC(=O)Nc1nc2ccc(O)cc2[nH]1: CC(O)=Nc1nc2cc(O)ccc2[nH]1; 4.1; 4.9
CC(=O)Nc1nc2ccc(O)cc2[nH]1: CC(=O)Nc1nc2cc(O)ccc2[nH]1; 0.0; 0.1
CC(=O)Nc1nc2ccc(O)cc2[nH]1: CC(=O)NC1=NC2=CC=C(O)CC2=N1; 28.3; 28.3
CC(=O)Nc1nc2ccc(O)cc2[nH]1: CC(O)=Nc1nc2c([nH]1)C=CC(=O)C2; 17.4; 17.6
COC(=O)COC(=O)c1cccc(OC(C)=O)c1: C=C(O)Oc1cccc(C(=O)OCC(=O)OC)c1; 25.1; 25.6
COC(=O)COC(=O)c1cccc(OC(C)=O)c1: COC(O)=COC(=O)c1cccc(OC(C)=O)c1; 27.4; 27.0
COC(=O)COC(=O)c1cccc(OC(C)=O)c1: C=C(O)Oc1cccc(C(=O)OC=C(O)OC)c1; 51.8; 51.8
NC=C=CCC(N)=O: NC=C=CC=C(N)O; 14.7; 15.4
NC=C=CCC(N)=O: N=C(O)CC=C=CN; 12.0; 12.4
CC(=O)OC1COC(C(F)(F)F)C1: C=C(O)OC1COC(C(F)(F)F)C1; 26.3; 27.0
CCc1nccc(C(C)=O)n1: C=CC1=NC=CC(C(C)=O)N1; 28.8; 28.6
CCc1nccc(C(C)=O)n1: C=CC1=NC=CC(=C(C)O)N1; 29.9; 29.4
Nc1ccsn1: N=c1ccs[nH]1; 20.2; 20.0
FCC(=S)OCOC(F)(F)F: FC=C(S)OCOC(F)(F)F; 11.0; 11.4
C#Cc1cnc(S)nc1: C#Cc1cnc(=S)[nH]c1; 7.4; 7.5